Electron affinities of radicals, calculated (gas phase, 298.15 K, from a machine-learned potential, ±2 kJ/mol):

radical                   anion                      electron affinity (kJ/mol)
ClCC1=CC=C[N]1            ClCc1ccc[n-]1              244
[CH2]C(=O)NCOC(C)=O       [CH2-]C(=O)NCOC(C)=O       178
CC(=O)[N]COC(C)=O         CC(=O)[N-]COC(C)=O         296
[CH2]C(=O)OCNC(C)=O       [CH2-]C(=O)OCNC(C)=O       211
[NH]C(=O)CNC[N+](=O)[O-]  [NH-]C(=O)CNC[N+](=O)[O-]  327
NC(=O)[CH]NC[N+](=O)[O-]  NC(=O)[CH-]NC[N+](=O)[O-]  162